**Conformers of ClC[C@H]1CC[C@@H]1c1ccccc1, computed (gas phase, atoms numbered as in the SMILES, hydrogens last, from a machine-learned potential, ±0.1 kcal/mol)**

conformer: shape, energy above the lowest (kcal/mol)
1: Cl1-C2-C3-C4 -53°; C5-C6-C7-C8 -46°, 0.00
2: Cl1-C2-C3-C4 68°; C5-C6-C7-C8 -52°, 0.06
3: Cl1-C2-C3-C4 68°; C5-C6-C7-C8 -126°, 0.64
4: Cl1-C2-C3-C4 -175°; C5-C6-C7-C8 -108°, 1.22
5: Cl1-C2-C3-C4 -168°; C5-C6-C7-C8 -17°, 1.74